Enthalpies of homolysis, calculated (gas phase, 298.15 K, ±0.5 kcal/mol):

**CC(=O)NCN=CCC1CC1**

bond,radicals formed,enthalpy of homolysis (kcal/mol)
C-C,[CH3] + O=[C]NCN=CCC1CC1,88.6
C-N,C[C]=O + [NH]CN=CCC1CC1,96.4
C-N,CC([NH])=O + [CH2]N=CCC1CC1,85.9
C-N,[CH2]NC(C)=O + [N]=CCC1CC1,70.2
C-C,[CH]=NCNC(C)=O + [CH2]C1CC1,89.7
C-C,[CH2]C=NCNC(C)=O + [CH]1CC1,87.8
C-H,[CH2]C(=O)NCN=CCC1CC1 + [H],98.4
N-H,CC(=O)[N]CN=CCC1CC1 + [H],108.6
C-H,CC(=O)N[CH]N=CCC1CC1 + [H],80.1
C-H,CC(=O)NCN=[C]CC1CC1 + [H],98.3
C-H,CC(=O)NCN=C[CH]C1CC1 + [H],85.2
C-H,CC(=O)NCN=CC[C]1CC1 + [H],105.6
C-H,CC(=O)NCN=CCC1[CH]C1 + [H],109.0

**FC(F)(F)n1cccn1**

bond,radicals formed,enthalpy of homolysis (kcal/mol)
C-F,[F] + F[C](F)n1cccn1,124.7
C-N,F[C](F)F + C1=C[N]N=C1,100.6
C-H,FC(F)(F)n1[c]ccn1 + [H],121.0
C-H,FC(F)(F)n1c[c]cn1 + [H],121.2
C-H,FC(F)(F)n1cc[c]n1 + [H],117.9

**CN=CCC1CCC1**

bond,radicals formed,enthalpy of homolysis (kcal/mol)
C-N,[CH3] + [N]=CCC1CCC1,74.1
C-C,[CH]=NC + [CH2]C1CCC1,89.1
C-C,[CH2]C=NC + [CH]1CCC1,79.3
C-H,[CH2]N=CCC1CCC1 + [H],89.2
C-H,CN=[C]CC1CCC1 + [H],96.5
C-H,CN=C[CH]C1CCC1 + [H],87.1
C-H,CN=CC[C]1CCC1 + [H],98.7
C-H,CN=CCC1[CH]CC1 + [H],100.5
C-H,CN=CCC1C[CH]C1 + [H],99.9

**CC(C)(C)CCCBr**

bond,radicals formed,enthalpy of homolysis (kcal/mol)
C-C,[CH3] + C[C](C)CCCBr,86.7
C-C,C[C](C)C + [CH2]CCBr,86.2
C-C,[CH2]C(C)(C)C + [CH2]CBr,87.1
C-C,[CH2]CC(C)(C)C + [CH2]Br,89.3
C-Br,[CH2]CCC(C)(C)C + [Br],71.6
C-H,[CH2]C(C)(C)CCCBr + [H],101.8
C-H,CC(C)(C)[CH]CCBr + [H],99.6
C-H,CC(C)(C)C[CH]CBr + [H],95.3
C-H,CC(C)(C)CC[CH]Br + [H],98.7